**Conformers of CC[C@](N)(C#N)CC(=O)O (calculated, gas phase, atoms numbered as in the SMILES, hydrogens last, machine-learned potential, ±0.4 kJ/mol)**

{"conformer": "1", "shape": "C1-C2-C3-N4 179°; C2-C3-N4-H16 -175°; C2-C3-C7-C8 -179°; C3-C7-C8-O9 9°; C7-C8-O10-H20 -179°; hydrogen bond N4-H···O9 2.19 Å", "energy_above_the_lowest_kj_per_mol": 0.00}
{"conformer": "2", "shape": "C1-C2-C3-N4 -176°; C2-C3-N4-H16 -47°; C2-C3-C7-C8 -53°; C3-C7-C8-O9 136°; C7-C8-O10-H20 7°; hydrogen bond O10-H···N4 1.84 Å", "energy_above_the_lowest_kj_per_mol": 2.79}
{"conformer": "3", "shape": "C1-C2-C3-N4 59°; C2-C3-N4-H16 -63°; C2-C3-C7-C8 -66°; C3-C7-C8-O9 -9°; C7-C8-O10-H20 178°; hydrogen bond N4-H···O9 2.23 Å", "energy_above_the_lowest_kj_per_mol": 6.13}
{"conformer": "4", "shape": "C1-C2-C3-N4 -179°; C2-C3-N4-H16 -59°; C2-C3-C7-C8 -61°; C3-C7-C8-O9 -16°; C7-C8-O10-H20 177°; hydrogen bond N4-H···O9 2.23 Å", "energy_above_the_lowest_kj_per_mol": 6.47}
{"conformer": "5", "shape": "C1-C2-C3-N4 59°; C2-C3-N4-H16 179°; C2-C3-C7-C8 166°; C3-C7-C8-O9 -140°; C7-C8-O10-H20 -179°", "energy_above_the_lowest_kj_per_mol": 7.21}